# Computed conformers (gas phase, atoms numbered as in the SMILES, hydrogens last, machine-learned potential, ±0.4 kJ/mol)

## CC[C@@]12C[C@@H]1[C@@H](/C=N\O)CN2

| conformer | shape | energy above the lowest (kJ/mol) |
| --- | --- | --- |
| 1 | C1-C2-C3-C4 -145°; C5-C6-C7-N8 -84°; C7-N8-O9-H22 -178° | 0.0 |
| 2 | C1-C2-C3-C4 87°; C5-C6-C7-N8 -84°; C7-N8-O9-H22 -179° | 0.4 |
| 3 | C1-C2-C3-C4 -151°; C5-C6-C7-N8 -108°; C7-N8-O9-H22 -179° | 5.8 |

## CC[C@@]12C[C@@H]1[C@H](/C=N\O)CN2

| conformer | shape | energy above the lowest (kJ/mol) |
| --- | --- | --- |
| 1 | C1-C2-C3-C4 -146°; C5-C6-C7-N8 159°; C7-N8-O9-H22 -178° | 0.0 |
| 2 | C1-C2-C3-C4 81°; C5-C6-C7-N8 161°; C7-N8-O9-H22 -178° | 0.3 |
| 3 | C1-C2-C3-C4 -34°; C5-C6-C7-N8 162°; C7-N8-O9-H22 -179° | 3.2 |
| 4 | C1-C2-C3-C4 -34°; C5-C6-C7-N8 149°; C7-N8-O9-H22 -178° | 3.4 |

## OC/C(O)=C/C(F)F

| conformer | shape | energy above the lowest (kJ/mol) |
| --- | --- | --- |
| 1 | H9-O1-C2-C3 -75°; O1-C2-C3-O4 -40°; C2-C3-O4-H12 16°; C3-C5-C6-F7 -121°; hydrogen bond O4-H···O1 2.13 Å | 0.0 |
| 2 | H9-O1-C2-C3 72°; O1-C2-C3-O4 -174°; C2-C3-O4-H12 -178°; C3-C5-C6-F7 -8° | 2.8 |
| 3 | H9-O1-C2-C3 -55°; O1-C2-C3-O4 58°; C2-C3-O4-H12 -178°; C3-C5-C6-F7 -4° | 3.2 |
| 4 | H9-O1-C2-C3 -70°; O1-C2-C3-O4 173°; C2-C3-O4-H12 -180°; C3-C5-C6-F7 107° | 3.9 |
| 5 | H9-O1-C2-C3 175°; O1-C2-C3-O4 179°; C2-C3-O4-H12 179°; C3-C5-C6-F7 116° | 5.3 |

14
OC/C(O)=C/C(F)F conformer 1, 0.0 kJ/mol
O -0.7631 1.2913 -2.1740
C -0.2133 0.0701 -1.6937
C 0.1479 0.1898 -0.2419
O 0.7043 1.3789 0.0971
C -0.0126 -0.7928 0.6462
C 0.4089 -0.6743 2.0602
F 1.3147 -1.6477 2.3678
F -0.6567 -0.8782 2.8889
H -1.6568 1.3751 -1.8333
H 0.6916 -0.0879 -2.2790
H -0.8828 -0.7740 -1.8517
H 0.5203 1.9905 -0.6264
H -0.4513 -1.7294 0.3358
H 0.8490 0.2885 2.3039

14
OC/C(O)=C/C(F)F conformer 2, 2.8 kJ/mol
O -0.6533 -2.1589 -1.0221
C 0.4395 -1.3009 -1.2449
C 0.4521 -0.0794 -0.3683
O 1.4539 0.7420 -0.7496
C -0.4177 0.1104 0.6305
C -0.4859 1.2767 1.5405
F 0.5858 2.1242 1.3693
F -1.5971 2.0263 1.2968
H -1.4416 -1.7384 -1.3707
H 1.3408 -1.8786 -1.0444
H 0.4948 -0.9651 -2.2835
H 1.4743 1.5048 -0.1629
H -1.1384 -0.6712 0.8146
H -0.5072 1.0079 2.5948

14
OC/C(O)=C/C(F)F conformer 3, 3.2 kJ/mol
O 1.7268 -1.9358 0.8124
C 0.8149 -0.9742 1.3057
C 0.0086 -0.3627 0.2019
O -0.6669 -1.3249 -0.4682
C -0.0038 0.9525 -0.0476
C -0.7698 1.6601 -1.1025
F -1.4436 0.7810 -1.9185
F -1.7156 2.4713 -0.5566
H 1.2206 -2.5765 0.3070
H 0.1288 -1.4236 2.0300
H 1.3989 -0.2088 1.8077
H -1.1591 -0.9241 -1.1916
H 0.6116 1.5877 0.5712
H -0.1515 2.2780 -1.7509

14
OC/C(O)=C/C(F)F conformer 4, 3.9 kJ/mol
O -0.0847 -2.4607 0.3095
C -1.0493 -1.4505 0.4798
C -0.5554 -0.0663 0.1645
O -1.5857 0.8048 0.2096
C 0.7247 0.2065 -0.1144
C 1.2996 1.5360 -0.4246
F 2.0387 2.0082 0.6172
F 0.3190 2.4763 -0.6486
H 0.0782 -2.5640 -0.6299
H -1.3513 -1.4776 1.5258
H -1.9446 -1.6301 -0.1210
H -1.2602 1.6874 0.0061
H 1.4270 -0.6116 -0.0725
H 1.9441 1.5415 -1.3014

## OC/C(O)=C\C(F)F

| conformer | shape | energy above the lowest (kJ/mol) |
| --- | --- | --- |
| 1 | H9-O1-C2-C3 -82°; O1-C2-C3-O4 -31°; C2-C3-O4-H12 12°; C3-C5-C6-F7 -67°; hydrogen bond O4-H···O1 2.02 Å | 0.0 |
| 2 | H9-O1-C2-C3 -66°; O1-C2-C3-O4 173°; C2-C3-O4-H12 177°; C3-C5-C6-F7 -164° | 5.2 |
| 3 | H9-O1-C2-C3 152°; O1-C2-C3-O4 -14°; C2-C3-O4-H12 6°; C3-C5-C6-F7 0°; hydrogen bond O4-H···O1 1.86 Å | 5.3 |

14
OC/C(O)=C\C(F)F conformer 1, 0.0 kJ/mol
O 2.3196 -0.4549 -0.5771
C 1.1098 0.2919 -0.4880
C -0.0719 -0.6446 -0.4199
O 0.1129 -1.8098 -1.0751
C -1.2399 -0.3822 0.1748
C -1.5067 0.8834 0.9010
F -0.7474 0.9921 2.0386
F -1.1868 1.9835 0.1510
H 2.5717 -0.7269 0.3080
H 1.0484 0.8737 -1.4061
H 1.1172 0.9782 0.3536
H 1.0551 -1.8572 -1.2883
H -2.0349 -1.1107 0.1280
H -2.5470 0.9835 1.1994

14
OC/C(O)=C\C(F)F conformer 2, 5.2 kJ/mol
O -1.0629 1.2981 0.9301
C -1.0685 -0.0909 1.1466
C -0.1225 -0.8670 0.2753
O -0.1186 -2.1638 0.6859
C 0.6334 -0.4231 -0.7332
C 0.6740 0.9725 -1.2467
F 1.2700 0.9647 -2.4690
F 1.4589 1.7713 -0.4466
H -0.2076 1.6489 1.1908
H -0.8405 -0.3494 2.1841
H -2.0823 -0.4361 0.9471
H 0.4500 -2.6793 0.1081
H 1.3048 -1.1086 -1.2363
H -0.2881 1.4627 -1.3361

14
OC/C(O)=C\C(F)F conformer 3, 5.3 kJ/mol
O 0.3064 -2.3649 0.6606
C -0.3117 -1.2049 0.1073
C 0.5617 -0.0181 0.4669
O 1.4777 -0.2720 1.4259
C 0.4882 1.2175 -0.0390
C -0.4728 1.7103 -1.0503
F -1.3413 0.7400 -1.4586
F -1.2375 2.7136 -0.5225
H -0.3688 -3.0151 0.8515
H -1.3070 -1.0613 0.5277
H -0.4020 -1.3015 -0.9702
H 1.4312 -1.2210 1.6054
H 1.1773 1.9592 0.3393
H -0.0016 2.1181 -1.9440

## FC/C=C\OCCF

| conformer | shape | energy above the lowest (kJ/mol) |
| --- | --- | --- |
| 1 | F1-C2-C3-C4 119°; C3-C4-O5-C6 -171°; C4-O5-C6-C7 80°; O5-C6-C7-F8 -73° | 0.0 |
| 2 | F1-C2-C3-C4 118°; C3-C4-O5-C6 -179°; C4-O5-C6-C7 -86°; O5-C6-C7-F8 70° | 0.0 |
| 3 | F1-C2-C3-C4 122°; C3-C4-O5-C6 -164°; C4-O5-C6-C7 -172°; O5-C6-C7-F8 70° | 1.1 |
| 4 | F1-C2-C3-C4 130°; C3-C4-O5-C6 -152°; C4-O5-C6-C7 77°; O5-C6-C7-F8 67° | 2.3 |
| 5 | F1-C2-C3-C4 123°; C3-C4-O5-C6 -159°; C4-O5-C6-C7 81°; O5-C6-C7-F8 -179° | 3.3 |

16
FC/C=C\OCCF conformer 1, 0.0 kJ/mol
F -1.1111 3.1990 0.6022
C -1.6094 1.9099 0.8030
C -1.4792 1.1148 -0.4445
C -0.7571 -0.0011 -0.5400
O -0.1061 -0.5336 0.5306
C 0.7773 -1.6017 0.2415
C 2.1072 -1.1290 -0.2801
F 1.9693 -0.6644 -1.5788
H -1.0457 1.4599 1.6162
H -2.6511 2.0240 1.1012
H -1.9925 1.4584 -1.3302
H -0.6674 -0.5544 -1.4661
H 0.3218 -2.2911 -0.4739
H 0.9326 -2.1264 1.1827
H 2.4903 -0.3115 0.3285
H 2.8211 -1.9528 -0.2922

16
FC/C=C\OCCF conformer 2, 0.0 kJ/mol
F -2.5910 -2.3519 -1.2892
C -1.4321 -2.1879 -0.5264
C -0.4465 -1.3672 -1.2751
C 0.0095 -0.1867 -0.8569
O -0.3977 0.3711 0.3161
C 0.1512 1.6418 0.6147
C 1.4754 1.5375 1.3206
F 2.4401 1.0576 0.4477
H -1.0518 -3.1886 -0.3238
H -1.7161 -1.7095 0.4073
H -0.0771 -1.7407 -2.2185
H 0.7331 0.3847 -1.4236
H 0.2566 2.2368 -0.2952
H -0.5610 2.1371 1.2732
H 1.7952 2.5196 1.6693
H 1.4120 0.8464 2.1595

16
FC/C=C\OCCF conformer 3, 1.1 kJ/mol
F 2.8349 -1.9495 1.0767
C 1.6959 -1.9778 0.2701
C 0.4911 -1.7036 1.0945
C -0.3522 -0.6976 0.8652
O -0.2033 0.1543 -0.1822
C -0.9548 1.3504 -0.0713
C -0.8495 2.1003 -1.3653
F -1.5525 1.4435 -2.3578
H 1.8198 -1.2303 -0.5091
H 1.6574 -2.9696 -0.1791
H 0.2802 -2.3588 1.9267
H -1.2230 -0.5280 1.4885
H -2.0021 1.1210 0.1405
H -0.5567 1.9736 0.7352
H 0.1898 2.1752 -1.6812
H -1.2752 3.0969 -1.2515

16
FC/C=C\OCCF conformer 4, 2.3 kJ/mol
F 2.0377 -0.9208 -2.4899
C 2.0193 -0.9266 -1.0962
C 1.7040 0.4400 -0.6038
C 0.7623 0.7017 0.3006
O 0.0535 -0.2819 0.9193
C -1.2485 0.1086 1.3227
C -2.2137 0.1516 0.1682
F -2.4354 -1.1272 -0.3068
H 1.2705 -1.6440 -0.7699
H 3.0061 -1.2563 -0.7716
H 2.2785 1.2662 -0.9963
H 0.5447 1.7128 0.6307
H -1.2183 1.0927 1.8020
H -1.5749 -0.6299 2.0507
H -3.1693 0.5640 0.4931
H -1.8164 0.7489 -0.6527

## COC(=O)c1cc2c(cc1O)N[C@@H](C)N(CCO)[C@@H]2S(N)(=O)=O

| conformer | shape | energy above the lowest (kJ/mol) |
| --- | --- | --- |
| 1 | C1-O2-C3-O4 1°; O2-C3-C5-C6 1°; C9-C10-O11-H29 179°; C13-N15-C16-C17 -141°; N15-C16-C17-O18 -63°; hydrogen bond O11-H···O4 1.73 Å | 0.0 |
| 2 | C1-O2-C3-O4 1°; O2-C3-C5-C6 1°; C9-C10-O11-H29 179°; C13-N15-C16-C17 -156°; N15-C16-C17-O18 54°; hydrogen bond O11-H···O4 1.73 Å; hydrogen bond N21-H···O18 2.26 Å | 1.2 |
| 3 | C1-O2-C3-O4 0°; O2-C3-C5-C6 0°; C9-C10-O11-H29 180°; C13-N15-C16-C17 75°; N15-C16-C17-O18 -70°; hydrogen bond O11-H···O4 1.73 Å | 2.6 |
| 4 | C1-O2-C3-O4 1°; O2-C3-C5-C6 1°; C9-C10-O11-H29 179°; C13-N15-C16-C17 -149°; N15-C16-C17-O18 -180°; hydrogen bond O11-H···O4 1.73 Å | 9.8 |
| 5 | C1-O2-C3-O4 1°; O2-C3-C5-C6 1°; C9-C10-O11-H29 180°; C13-N15-C16-C17 162°; N15-C16-C17-O18 -53°; hydrogen bond O11-H···O4 1.73 Å; hydrogen bond O18-H···N15 2.24 Å | 20.1 |